Conformers (calculated, gas phase, atoms numbered as in the SMILES, hydrogens last, ±0.4 kJ/mol)

**C(=N\c1cc2ncncc2cn1)/c1c[nH]cn1**

conformer,shape,relative energy (kJ/mol)
1,C1-N2-C3-C4 -167°; N2-C1-C13-C14 3°,0.00
2,C1-N2-C3-C4 -179°; N2-C1-C13-C14 180°,12.17

**NN[C@@H]1C[C@@H]2CC[C@@H](Oc3ccccn3)CN[C@@H]21**

conformer,shape,relative energy (kJ/mol)
1,H19-N1-N2-C3 37°; N1-N2-C3-C4 -171°; C7-C8-O9-C10 -153°; C8-O9-C10-C11 -179°,0.00
2,H19-N1-N2-C3 83°; N1-N2-C3-C4 -73°; C7-C8-O9-C10 -159°; C8-O9-C10-C11 179°,10.58
3,H19-N1-N2-C3 56°; N1-N2-C3-C4 164°; C7-C8-O9-C10 -159°; C8-O9-C10-C11 180°,12.27
4,H19-N1-N2-C3 -156°; N1-N2-C3-C4 -58°; C7-C8-O9-C10 -81°; C8-O9-C10-C11 178°,19.43
5,H19-N1-N2-C3 -31°; N1-N2-C3-C4 -64°; C7-C8-O9-C10 -159°; C8-O9-C10-C11 177°,19.52

**NN[C@@H]1C[C@@H]2CC[C@@H](Oc3ccccn3)CN[C@H]21**

conformer,shape,relative energy (kJ/mol)
1,H19-N1-N2-C3 -87°; N1-N2-C3-C4 -63°; C7-C8-O9-C10 -156°; C8-O9-C10-C11 -177°,0.00
2,H19-N1-N2-C3 153°; N1-N2-C3-C4 43°; C7-C8-O9-C10 -163°; C8-O9-C10-C11 -172°,4.48
3,H19-N1-N2-C3 -33°; N1-N2-C3-C4 42°; C7-C8-O9-C10 -74°; C8-O9-C10-C11 177°,4.90
4,H19-N1-N2-C3 154°; N1-N2-C3-C4 44°; C7-C8-O9-C10 -74°; C8-O9-C10-C11 177°,5.12

**N#C[C@@](N)(CN)CCCl**

conformer,shape,relative energy (kJ/mol)
1,C2-C3-N4-H10 -56°; C2-C3-C5-N6 -63°; C3-C5-N6-H14 -161°; C2-C3-C7-C8 45°; C3-C7-C8-Cl9 67°,0.00
2,C2-C3-N4-H10 -69°; C2-C3-C5-N6 -65°; C3-C5-N6-H14 58°; C2-C3-C7-C8 44°; C3-C7-C8-Cl9 69°,3.91
3,C2-C3-N4-H10 48°; C2-C3-C5-N6 174°; C3-C5-N6-H14 61°; C2-C3-C7-C8 45°; C3-C7-C8-Cl9 71°,4.69
4,C2-C3-N4-H10 50°; C2-C3-C5-N6 -178°; C3-C5-N6-H14 -92°; C2-C3-C7-C8 -59°; C3-C7-C8-Cl9 -83°,5.32
5,C2-C3-N4-H10 60°; C2-C3-C5-N6 63°; C3-C5-N6-H14 170°; C2-C3-C7-C8 -172°; C3-C7-C8-Cl9 -171°,5.87

**FC(F)(F)Oc1nnc(CCc2ccccc2)o1**

conformer,shape,relative energy (kJ/mol)
1,F1-C2-O5-C6 -61°; C2-O5-C6-N7 -2°; N8-C9-C10-C11 76°; C9-C10-C11-C12 55°; C10-C11-C12-C13 -93°,0.00
2,F1-C2-O5-C6 -179°; C2-O5-C6-N7 -4°; N8-C9-C10-C11 75°; C9-C10-C11-C12 54°; C10-C11-C12-C13 84°,0.04
3,F1-C2-O5-C6 61°; C2-O5-C6-N7 -1°; N8-C9-C10-C11 123°; C9-C10-C11-C12 -58°; C10-C11-C12-C13 98°,0.68
4,F1-C2-O5-C6 179°; C2-O5-C6-N7 5°; N8-C9-C10-C11 124°; C9-C10-C11-C12 -56°; C10-C11-C12-C13 -76°,0.79

**CC(=O)[C@@](N)(C#N)Cc1ccncc1**

conformer,shape,relative energy (kJ/mol)
1,C1-C2-C4-N5 -138°; C2-C4-N5-H18 72°; C2-C4-C8-C9 -55°; C4-C8-C9-C10 94°,0.00
2,C1-C2-C4-N5 170°; C2-C4-N5-H18 37°; C2-C4-C8-C9 176°; C4-C8-C9-C10 -92°,1.28
3,C1-C2-C4-N5 -132°; C2-C4-N5-H18 -168°; C2-C4-C8-C9 -57°; C4-C8-C9-C10 -85°,2.01
4,C1-C2-C4-N5 -147°; C2-C4-N5-H18 -161°; C2-C4-C8-C9 175°; C4-C8-C9-C10 84°,3.43
5,C1-C2-C4-N5 -162°; C2-C4-N5-H18 -42°; C2-C4-C8-C9 63°; C4-C8-C9-C10 -93°,4.74